Enthalpies of homolysis (calculated, gas phase, 298.15 K, ±0.6 kcal/mol)

CC(=O)Nc1cccnc1S

| bond | radicals formed | enthalpy of homolysis (kcal/mol) |
| --- | --- | --- |
| C-C | [CH3] (methyl radical) + O=[C]Nc1cccnc1S | 88.9 |
| C-N | C[C]=O (acetyl radical) + [NH]c1cccnc1S | 81.7 |
| C-N | CC([NH])=O + Sc1[c]cccn1 | 110.6 |
| C-S | CC(=O)Nc1[c]nccc1 + [SH] (sulfanyl radical) | 83.7 |
| C-H | [CH2]C(=O)Nc1cccnc1S + [H] (hydrogen atom) | 98.0 |
| N-H | CC(=O)[N]c1cccnc1S + [H] (hydrogen atom) | 94.9 |
| C-H | CC(=O)Nc1[c]ccnc1S + [H] (hydrogen atom) | 112.9 |
| C-H | CC(=O)Nc1c[c]cnc1S + [H] (hydrogen atom) | 113.8 |
| C-H | CC(=O)Nc1cc[c]nc1S + [H] (hydrogen atom) | 108.9 |
| S-H | CC(=O)Nc1cccnc1[S] + [H] (hydrogen atom) | 80.6 |

CC(=O)Nc1cccnc1S(C)(=O)=O

| bond | radicals formed | enthalpy of homolysis (kcal/mol) |
| --- | --- | --- |
| C-C | [CH3] (methyl radical) + CS(=O)(=O)c1ncccc1N[C]=O | 89.9 |
| C-N | C[C]=O (acetyl radical) + CS(=O)(=O)c1ncccc1[NH] | 88.6 |
| C-N | CC([NH])=O + CS(=O)(=O)c1[c]cccn1 | 115.7 |
| C-S | CC(=O)Nc1[c]nccc1 + C[S](=O)=O | 78.0 |
| C-S | CC(=O)Nc1cccnc1[S](=O)=O + [CH3] (methyl radical) | 74.3 |
| C-H | [CH2]C(=O)Nc1cccnc1S(C)(=O)=O + [H] (hydrogen atom) | 97.9 |
| N-H | CC(=O)[N]c1cccnc1S(C)(=O)=O + [H] (hydrogen atom) | 105.1 |
| C-H | CC(=O)Nc1[c]ccnc1S(C)(=O)=O + [H] (hydrogen atom) | 112.4 |
| C-H | CC(=O)Nc1c[c]cnc1S(C)(=O)=O + [H] (hydrogen atom) | 113.5 |
| C-H | CC(=O)Nc1cc[c]nc1S(C)(=O)=O + [H] (hydrogen atom) | 109.4 |
| C-H | [CH2]S(=O)(=O)c1ncccc1NC(C)=O + [H] (hydrogen atom) | 105.0 |

CC(=O)Nc1ncccc1-c1ccc(Cl)cc1

| bond | radicals formed | enthalpy of homolysis (kcal/mol) |
| --- | --- | --- |
| C-C | [CH3] (methyl radical) + O=[C]Nc1ncccc1-c1ccc(Cl)cc1 | 88.5 |
| C-N | C[C]=O (acetyl radical) + [NH]c1ncccc1-c1ccc(Cl)cc1 | 83.3 |
| C-N | CC([NH])=O + Clc1ccc(-c2[c]nccc2)cc1 | 105.9 |
| C-C | CC(=O)Nc1[c]cccn1 + Clc1cc[c]cc1 | 115.6 |
| C-Cl | CC(=O)Nc1ncccc1-c1cc[c]cc1 + [Cl] (chlorine atom) | 96.8 |
| C-H | [CH2]C(=O)Nc1ncccc1-c1ccc(Cl)cc1 + [H] (hydrogen atom) | 97.9 |
| N-H | CC(=O)[N]c1ncccc1-c1ccc(Cl)cc1 + [H] (hydrogen atom) | 98.1 |
| C-H | CC(=O)Nc1n[c]ccc1-c1ccc(Cl)cc1 + [H] (hydrogen atom) | 107.8 |
| C-H | CC(=O)Nc1nc[c]cc1-c1ccc(Cl)cc1 + [H] (hydrogen atom) | 114.2 |
| C-H | CC(=O)Nc1ncc[c]c1-c1ccc(Cl)cc1 + [H] (hydrogen atom) | 112.6 |
| C-H | CC(=O)Nc1ncccc1-c1[c]cc(Cl)cc1 + [H] (hydrogen atom) | 112.9 |
| C-H | CC(=O)Nc1ncccc1-c1c[c]c(Cl)cc1 + [H] (hydrogen atom) | 114.4 |